Conformers (calculated, isolated molecules, atoms numbered as in the SMILES, hydrogens last, from a machine-learned potential, ±0.1 kcal/mol):

CCCN(C)/C=C/CCl

| conformer | shape | energy above the lowest (kcal/mol) |
| --- | --- | --- |
| 1 | C1-C2-C3-N4 61°; C2-C3-N4-C5 62°; C3-N4-C6-C7 158°; C6-C7-C8-Cl9 108° | 0.00 |
| 2 | C1-C2-C3-N4 61°; C2-C3-N4-C5 63°; C3-N4-C6-C7 159°; C6-C7-C8-Cl9 -105° | 0.11 |
| 3 | C1-C2-C3-N4 -178°; C2-C3-N4-C5 -68°; C3-N4-C6-C7 -153°; C6-C7-C8-Cl9 107° | 0.17 |
| 4 | C1-C2-C3-N4 180°; C2-C3-N4-C5 69°; C3-N4-C6-C7 153°; C6-C7-C8-Cl9 111° | 0.17 |

CCCN(C)/C=C\OC(C)=O

| conformer | shape | energy above the lowest (kcal/mol) |
| --- | --- | --- |
| 1 | C1-C2-C3-N4 -174°; C2-C3-N4-C5 -72°; C3-N4-C6-C7 14°; C6-C7-O8-C9 -175°; C7-O8-C9-C10 179° | 0.00 |
| 2 | C1-C2-C3-N4 178°; C2-C3-N4-C5 69°; C3-N4-C6-C7 155°; C6-C7-O8-C9 -178°; C7-O8-C9-C10 179° | 0.54 |
| 3 | C1-C2-C3-N4 61°; C2-C3-N4-C5 62°; C3-N4-C6-C7 158°; C6-C7-O8-C9 -179°; C7-O8-C9-C10 179° | 0.71 |
| 4 | C1-C2-C3-N4 177°; C2-C3-N4-C5 110°; C3-N4-C6-C7 26°; C6-C7-O8-C9 178°; C7-O8-C9-C10 -180° | 1.27 |
| 5 | C1-C2-C3-N4 63°; C2-C3-N4-C5 -120°; C3-N4-C6-C7 -18°; C6-C7-O8-C9 -179°; C7-O8-C9-C10 -180° | 1.37 |